Bonds broken and formed (computed, isolated molecules, 298.15 K, bond dissociation enthalpies in kcal/mol, from a machine-learned potential, ±0.6 kcal/mol)

CC(=O)Oc1ccccc1C=O + chlorine (ClCl) -> CC(=O)OCl + O=Cc1ccccc1Cl; broken O-C in CC(=O)Oc1ccccc1C=O 100.0, Cl-Cl in chlorine (ClCl) 57.8; formed O-Cl in CC(=O)OCl 47.0, C-Cl in O=Cc1ccccc1Cl 95.5; ΔH 157.8 - 142.5 = 15.3 kcal/mol

CC(=O)Oc1ccccc1CN + methane (C) -> methylamine (CN) + CC(=O)Oc1ccccc1C; broken N-C in CC(=O)Oc1ccccc1CN 74.7, C-H in methane (C) 104.7; formed N-C in methylamine (CN) 84.2, C-H in CC(=O)Oc1ccccc1C 90.8; ΔH 179.4 - 175.0 = 4.4 kcal/mol